Conformers, calculated (isolated molecules, atoms numbered as in the SMILES, hydrogens last, from a machine-learned potential, ±0.004 eV)

**O=C(O)[C@@H]1N[C@@H]1Cl**

conformer: shape, energy above the lowest (eV)
- 1: O1-C2-O3-H8 1°; O1-C2-C4-N5 5°, 0.000
- 2: O1-C2-O3-H8 179°; O1-C2-C4-N5 -178°; hydrogen bond O3-H···N5 2.05 Å, 0.063
- 3: O1-C2-O3-H8 -3°; O1-C2-C4-N5 -176°, 0.072
- 4: O1-C2-O3-H8 -2°; O1-C2-C4-N5 -175°, 0.156
- 5: O1-C2-O3-H8 177°; O1-C2-C4-N5 1°, 0.220

11
O=C(O)[C@@H]1N[C@@H]1Cl conformer 1, 0.000 eV
O 1.0567 -0.3123 1.5086
C 0.9072 0.3736 0.5327
O 1.8870 1.0958 -0.0335
C -0.3791 0.5425 -0.1938
N -1.5675 -0.0865 0.3999
C -1.0108 -0.6609 -0.7944
Cl -0.2017 -2.2106 -0.7518
H 2.6853 0.9323 0.4848
H -0.5255 1.5007 -0.6699
H -1.2533 -0.6181 1.2100
H -1.5985 -0.5568 -1.6925

11
O=C(O)[C@@H]1N[C@@H]1Cl conformer 2, 0.063 eV
O 0.9068 1.3199 -1.9231
C 0.6934 0.3676 -1.2283
O 0.7610 -0.8903 -1.6682
C 0.3327 0.5145 0.2240
N 0.1391 -0.7494 0.9538
C -0.9991 0.1046 0.7238
Cl -2.2426 -0.4957 -0.3428
H 0.5676 -1.4700 -0.9137
H 0.8022 1.3576 0.7101
H 0.4604 -0.7109 1.9125
H -1.4216 0.6521 1.5520

11
O=C(O)[C@@H]1N[C@@H]1Cl conformer 3, 0.072 eV
O 0.2961 -0.0527 2.2902
C 0.4543 0.1775 1.1221
O 0.9789 1.3238 0.6527
C 0.1113 -0.7899 0.0439
N 0.4097 -0.5087 -1.3717
C -0.9591 -0.4647 -0.9319
Cl -1.8199 1.0561 -0.8351
H 1.1290 1.8917 1.4189
H 0.2246 -1.8180 0.3541
H 0.7781 0.4345 -1.4481
H -1.6030 -1.2495 -1.2952

11
O=C(O)[C@@H]1N[C@@H]1Cl conformer 4, 0.156 eV
O -1.1849 -1.9839 -0.4304
C -0.9644 -0.8755 -0.0149
O -1.9113 0.0346 0.2279
C 0.4225 -0.4036 0.2650
N 0.6166 0.9139 0.8795
C 1.0297 0.7265 -0.4815
Cl 0.1607 1.6030 -1.7175
H -2.7468 -0.3753 -0.0307
H 1.0867 -1.2193 0.5158
H 1.4110 0.9187 1.5075
H 2.0801 0.6607 -0.7208

**O=C(O)[C@@H]1N[C@H]1Cl**

- 1: O1-C2-O3-H8 1°; O1-C2-C4-N5 20°, 0.000
- 2: O1-C2-O3-H8 -1°; O1-C2-C4-N5 -156°, 0.079
- 3: O1-C2-O3-H8 174°; O1-C2-C4-N5 -176°; hydrogen bond O3-H···N5 2.01 Å, 0.102
- 4: O1-C2-O3-H8 1°; O1-C2-C4-N5 -143°, 0.128

11
O=C(O)[C@@H]1N[C@H]1Cl conformer 1, 0.000 eV
O 0.0296 -1.1083 1.5037
C -0.2396 0.0025 1.1213
O -0.4467 1.0447 1.9373
C -0.3721 0.3744 -0.3094
N -0.6088 -0.7229 -1.2570
C 0.6966 -0.1360 -1.2028
Cl 1.2043 0.8084 -2.5805
H -0.3276 0.7208 2.8394
H -0.8502 1.3127 -0.5421
H -0.5956 -1.6019 -0.7455
H 1.5100 -0.6944 -0.7644

11
O=C(O)[C@@H]1N[C@H]1Cl conformer 2, 0.079 eV
O -1.5442 -1.8254 0.0925
C -0.8712 -0.8906 -0.2443
O -0.5545 -0.6306 -1.5338
C -0.2853 0.1066 0.6854
N 0.0503 1.4630 0.2171
C 1.1167 0.5375 0.4641
Cl 2.1499 0.8651 1.8327
H -0.9584 -1.3311 -2.0602
H -0.6575 0.0456 1.6959
H -0.1106 1.5373 -0.7817
H 1.6646 0.1226 -0.3677

11
O=C(O)[C@@H]1N[C@H]1Cl conformer 3, 0.102 eV
O -2.2893 0.5910 -0.9458
C -1.1141 0.6928 -0.7401
O -0.2914 1.3999 -1.5257
C -0.4301 0.0094 0.4078
N 1.0061 0.3241 0.5476
C 0.6146 -1.0041 0.1397
Cl 0.7931 -2.3209 1.2714
H 0.5811 1.3965 -1.0967
H -1.0358 -0.1389 1.2891
H 1.2908 0.3444 1.5193
H 0.8749 -1.2941 -0.8667

11
O=C(O)[C@@H]1N[C@H]1Cl conformer 4, 0.128 eV
O -2.0950 0.6835 1.0711
C -1.0841 0.7015 0.4196
O -0.7583 1.6959 -0.4225
C -0.0750 -0.3900 0.4349
N 1.3499 0.0094 0.3437
C 0.7520 -0.6952 -0.7545
Cl 1.1790 -2.3693 -1.0403
H -1.4690 2.3461 -0.3630
H -0.3406 -1.2175 1.0752
H 1.9061 -0.6242 0.9072
H 0.6350 -0.1402 -1.6715

**O=C(O)[C@@H]1N[C@@H]1S**

- 1: O1-C2-O3-H8 1°; O1-C2-C4-N5 17°; N5-C6-S7-H12 -47°, 0.000
- 2: O1-C2-O3-H8 0°; O1-C2-C4-N5 8°; N5-C6-S7-H12 86°, 0.049
- 3: O1-C2-O3-H8 0°; O1-C2-C4-N5 3°; N5-C6-S7-H12 -165°, 0.085
- 4: O1-C2-O3-H8 -179°; O1-C2-C4-N5 178°; N5-C6-S7-H12 -140°; hydrogen bond O3-H···N5 2.06 Å, 0.098
- 5: O1-C2-O3-H8 180°; O1-C2-C4-N5 -179°; N5-C6-S7-H12 79°; hydrogen bond O3-H···N5 2.03 Å, 0.111

12
O=C(O)[C@@H]1N[C@@H]1S conformer 1, 0.000 eV
O -0.3641 1.3374 -1.0987
C -0.8444 0.2921 -0.7302
O -1.7497 -0.3924 -1.4435
C -0.5162 -0.3901 0.5403
N 0.1532 0.3982 1.5898
C 0.9255 -0.6003 0.8821
S 2.3110 -0.2338 -0.1738
H -1.9003 0.1091 -2.2550
H -1.2469 -1.1083 0.8809
H 0.3626 1.3150 1.1997
H 1.1451 -1.4844 1.4659
H 1.7244 0.7575 -0.8576

12
O=C(O)[C@@H]1N[C@@H]1S conformer 2, 0.049 eV
O -1.2350 1.4809 0.4318
C -0.7811 0.5007 0.9602
O -1.3946 -0.1607 1.9569
C 0.5265 -0.1242 0.6209
N 1.3954 0.6008 -0.3057
C 0.7628 -0.6290 -0.7615
S -0.5748 -0.6375 -1.9388
H -2.2247 0.3033 2.1242
H 1.0126 -0.6343 1.4390
H 0.8552 1.3902 -0.6570
H 1.4403 -1.4653 -0.8532
H 0.2173 -0.6249 -3.0166

12
O=C(O)[C@@H]1N[C@@H]1S conformer 3, 0.085 eV
O -0.0338 0.2385 1.9618
C -0.1104 0.8386 0.9226
O 0.3408 2.0933 0.7518
C -0.7114 0.3000 -0.3234
N -1.3123 -1.0308 -0.2483
C -0.0615 -0.8789 -0.9727
S 1.4087 -1.6460 -0.3142
H 0.7133 2.3673 1.5994
H -1.2147 1.0211 -0.9511
H -1.1232 -1.3877 0.6876
H -0.1652 -0.9624 -2.0450
H 2.2698 -0.9531 -1.0686

12
O=C(O)[C@@H]1N[C@@H]1S conformer 4, 0.098 eV
O 0.8157 -2.1689 -0.8939
C 0.3110 -1.0837 -0.9752
O 0.4580 -0.2892 -2.0360
C -0.5487 -0.5281 0.1240
N -1.0610 0.8261 -0.0919
C -0.0765 0.6040 0.9652
S 1.4917 1.4122 0.7071
H -0.0272 0.5304 -1.8466
H -1.1691 -1.2675 0.6101
H -1.9904 0.9464 0.2889
H -0.4416 0.6183 1.9827
H 2.2382 0.4002 1.1657

**O=C(O)[C@@H]1N[C@@H]1c1ccc([N+](=O)[O-])cc1**

- 1: O1-C2-O3-H16 0°; O1-C2-C4-N5 8°; N5-C6-C7-C8 -177°; C9-C10-N11-O12 0°, 0.000
- 2: O1-C2-O3-H16 0°; O1-C2-C4-N5 8°; N5-C6-C7-C8 177°; C9-C10-N11-O12 -178°, 0.040
- 3: O1-C2-O3-H16 -2°; O1-C2-C4-N5 -173°; N5-C6-C7-C8 -173°; C9-C10-N11-O12 -1°, 0.067
- 4: O1-C2-O3-H16 -2°; O1-C2-C4-N5 -171°; N5-C6-C7-C8 39°; C9-C10-N11-O12 1°, 0.079

**O=C(O)C[C@@H]1N[C@@H]1C1CCC1**

- 1: O1-C2-O3-H12 0°; O1-C2-C4-C5 4°; C2-C4-C5-N6 156°; N6-C7-C8-C9 99°, 0.000
- 2: O1-C2-O3-H12 175°; O1-C2-C4-C5 -135°; C2-C4-C5-N6 -59°; N6-C7-C8-C9 82°; hydrogen bond O3-H···N6 1.86 Å, 0.002
- 3: O1-C2-O3-H12 0°; O1-C2-C4-C5 -14°; C2-C4-C5-N6 -88°; N6-C7-C8-C9 -158°, 0.003
- 4: O1-C2-O3-H12 0°; O1-C2-C4-C5 0°; C2-C4-C5-N6 147°; N6-C7-C8-C9 80°, 0.005
- 5: O1-C2-O3-H12 0°; O1-C2-C4-C5 -122°; C2-C4-C5-N6 147°; N6-C7-C8-C9 90°, 0.016

**O=C(O)C[C@@H]1N[C@@H]1[C@H]1CO1**

- 1: O1-C2-O3-H11 0°; O1-C2-C4-C5 -8°; C2-C4-C5-N6 149°; N6-C7-C8-C9 3°, 0.000
- 2: O1-C2-O3-H11 -1°; O1-C2-C4-C5 -12°; C2-C4-C5-N6 -88°; N6-C7-C8-C9 128°, 0.006
- 3: O1-C2-O3-H11 179°; O1-C2-C4-C5 106°; C2-C4-C5-N6 170°; N6-C7-C8-C9 171°; hydrogen bond O3-H···O10 1.78 Å, 0.042
- 4: O1-C2-O3-H11 175°; O1-C2-C4-C5 -133°; C2-C4-C5-N6 -59°; N6-C7-C8-C9 127°; hydrogen bond O3-H···N6 1.89 Å, 0.044
- 5: O1-C2-O3-H11 -166°; O1-C2-C4-C5 144°; C2-C4-C5-N6 27°; N6-C7-C8-C9 24°; hydrogen bond O3-H···N6 1.78 Å, 0.052

19
O=C(O)C[C@@H]1N[C@@H]1[C@H]1CO1 conformer 1, 0.000 eV
O 0.8260 -2.1294 1.0308
C 1.4120 -1.6010 0.1227
O 2.7422 -1.7290 -0.0571
C 0.7965 -0.7208 -0.9294
C -0.7025 -0.7135 -0.8609
N -1.3522 0.5321 -1.2928
C -1.4389 0.1187 0.1141
C -0.7468 0.9644 1.1222
C -0.0605 2.2010 0.7547
O -1.3457 2.2379 1.3789
H 3.0602 -2.2911 0.6607
H 1.1868 0.2875 -0.7931
H 1.1450 -1.0538 -1.9074
H -1.1783 -1.6463 -1.1353
H -2.2245 0.3323 -1.7649
H -2.3872 -0.2796 0.4535
H -0.4282 0.4400 2.0166
H -0.0586 2.4946 -0.2859
H 0.7548 2.5558 1.3725

19
O=C(O)C[C@@H]1N[C@@H]1[C@H]1CO1 conformer 2, 0.006 eV
O -0.5639 -0.8899 -3.2232
C 0.0950 -0.0003 -2.7539
O 0.5795 1.0165 -3.4949
C 0.5076 0.1243 -1.3123
C -0.2388 -0.8424 -0.4442
N -1.5194 -0.3696 0.0930
C -0.4030 -0.6384 1.0127
C 0.1471 0.5504 1.7119
C 0.2951 0.5656 3.1646
O 1.4302 0.3668 2.3163
H 0.2941 0.8499 -4.4020
H 1.5842 -0.0534 -1.2615
H 0.3394 1.1516 -0.9965
H -0.2013 -1.8705 -0.7788
H -2.1937 -1.1236 0.1205
H -0.4448 -1.5350 1.6193
H 0.0175 1.4972 1.2016
H -0.0056 -0.3070 3.7313
H 0.2808 1.5079 3.6960

19
O=C(O)C[C@@H]1N[C@@H]1[C@H]1CO1 conformer 3, 0.042 eV
O 1.0067 0.7322 3.3291
C 0.9300 0.6774 2.1318
O 0.9170 1.7924 1.3881
C 0.7928 -0.6315 1.3740
C -0.6147 -0.7960 0.8574
N -0.8535 -1.8981 -0.0727
C -1.0041 -0.5156 -0.5505
C -0.0012 -0.1037 -1.5770
C -0.1288 1.1626 -2.2954
O 0.8463 1.0209 -1.2550
H 0.8693 1.5719 0.4407
H 1.0157 -1.4329 2.0737
H 1.5041 -0.6781 0.5501
H -1.3851 -0.6073 1.5960
H -1.7594 -2.3165 0.0963
H -2.0100 -0.1457 -0.7047
H 0.5400 -0.9160 -2.0446
H 0.2893 1.2657 -3.2867
H -0.9545 1.8183 -2.0507

19
O=C(O)C[C@@H]1N[C@@H]1[C@H]1CO1 conformer 4, 0.044 eV
O -1.9470 2.4514 2.3585
C -1.7076 1.5942 1.5551
O -2.6872 0.8853 0.9712
C -0.2969 1.1904 1.1560
C -0.1012 1.0661 -0.3341
N -0.9620 0.0807 -1.0240
C 0.4914 -0.1305 -0.9781
C 0.9436 -1.3110 -0.2001
C 1.8265 -2.3081 -0.8009
O 2.3356 -1.3314 0.1123
H -2.2918 0.2998 0.2992
H 0.3864 1.9297 1.5638
H -0.0878 0.2405 1.6488
H 0.0513 2.0026 -0.8546
H -1.2492 0.4245 -1.9313
H 1.0460 0.0453 -1.8914
H 0.2892 -1.6270 0.6039
H 1.8163 -3.3227 -0.4261
H 2.1443 -2.1797 -1.8281